**Conformers (calculated, gas phase, atoms numbered as in the SMILES, hydrogens last, machine-learned potential, ±0.4 kJ/mol)**

C/N=C(/COc1ccccc1)[S@](C)=O:

| conformer | shape | ΔE (kJ/mol) |
| --- | --- | --- |
| 1 | N2-C3-C4-O5 117°; C3-C4-O5-C6 -75°; C4-O5-C6-C7 -180°; N2-C3-S12-C13 -94° | 0.00 |
| 2 | N2-C3-C4-O5 111°; C3-C4-O5-C6 173°; C4-O5-C6-C7 6°; N2-C3-S12-C13 -89° | 3.15 |
| 3 | N2-C3-C4-O5 -134°; C3-C4-O5-C6 76°; C4-O5-C6-C7 178°; N2-C3-S12-C13 88° | 3.68 |
| 4 | N2-C3-C4-O5 -135°; C3-C4-O5-C6 -174°; C4-O5-C6-C7 175°; N2-C3-S12-C13 89° | 7.85 |

C/N=C(\COc1ccccc1)[S@](C)=O:

| conformer | shape | ΔE (kJ/mol) |
| --- | --- | --- |
| 1 | N2-C3-C4-O5 49°; C3-C4-O5-C6 66°; C4-O5-C6-C7 -165°; N2-C3-S12-C13 -55° | 0.00 |
| 2 | N2-C3-C4-O5 -49°; C3-C4-O5-C6 -65°; C4-O5-C6-C7 -16°; N2-C3-S12-C13 -72° | 3.48 |
| 3 | N2-C3-C4-O5 66°; C3-C4-O5-C6 179°; C4-O5-C6-C7 -2°; N2-C3-S12-C13 -92° | 6.78 |